Weakest bonds (calculated, gas phase, 298.15 K, ±2 kJ/mol):

molecule                              weakest bond  bond dissociation enthalpy (kJ/mol)
CC(=O)NC1CCN([N+](=O)[O-])C1          N-N           194
O=[N+]([O-])OCC(O)CCl                 N-O           168
CN(C)C1CCN([N+](=O)[O-])C(=O)C1       N-N           189
O=[N+]([O-])Cc1cccc(O[N+](=O)[O-])c1  N-O           75
CC(C)(C)CCCO[N+](=O)[O-]              N-O           174
OOCc1ccc(F)cc1                        O-O           188
O=[N+]([O-])NCCCF                     N-N           210
CC(C)CC(=O)OO                         O-O           193